Conformers of CP(C)CC(=O)NC[N+](=O)[O-], computed (isolated molecules, atoms numbered as in the SMILES, hydrogens last, ±0.004 eV)

| conformer | shape | relative energy (eV) |
| --- | --- | --- |
| 1 | C1-P2-C4-C5 -174°; P2-C4-C5-O6 128°; C4-C5-N7-C8 171°; C5-N7-C8-N9 -76°; N7-C8-N9-O10 175° | 0.000 |
| 2 | C1-P2-C4-C5 63°; P2-C4-C5-O6 89°; C4-C5-N7-C8 175°; C5-N7-C8-N9 -78°; N7-C8-N9-O10 -5° | 0.028 |
| 3 | C1-P2-C4-C5 -63°; P2-C4-C5-O6 69°; C4-C5-N7-C8 176°; C5-N7-C8-N9 -91°; N7-C8-N9-O10 170° | 0.059 |
| 4 | C1-P2-C4-C5 60°; P2-C4-C5-O6 -76°; C4-C5-N7-C8 172°; C5-N7-C8-N9 -79°; N7-C8-N9-O10 -7° | 0.061 |
| 5 | C1-P2-C4-C5 71°; P2-C4-C5-O6 -90°; C4-C5-N7-C8 173°; C5-N7-C8-N9 -79°; N7-C8-N9-O10 -9° | 0.075 |